# Acidities of CCC(=O)C(=O)SC (calculated, isolated molecules, 298.15 K, ±0.5 kcal/mol)

| ion formed | atom | deprotonation enthalpy (kcal/mol) |
| --- | --- | --- |
| C[CH-]C(=O)C(=O)SC | C | 349.2 |